## Calculated geometry (isolated molecules, Å, at the energy minimum)

### C=Cc1cnnc(O)n1, C5H5N3O

14
C5H5N3O
C -0.966 1.945 -1.414
C -1.236 0.677 -1.096
C -0.385 -0.120 -0.209
C -0.711 -1.450 0.094
N 0.042 -2.195 0.888
N 1.136 -1.655 1.409
C 1.406 -0.386 1.097
O 2.511 0.132 1.636
N 0.708 0.426 0.313
H -0.089 2.435 -1.016
H -1.616 2.501 -2.073
H -2.112 0.180 -1.491
H -1.594 -1.924 -0.311
H 2.906 -0.566 2.172

Rotational constants (GHz): 3.181, 1.402, 0.973

### C=Cc1cnnc2c[nH]nc12, C7H6N4

17
C7H6N4
C -1.358 -2.021 -1.304
C -0.163 -2.035 -0.701
C 0.455 -0.894 -0.042
C 1.700 -1.006 0.545
N 2.400 -0.024 1.192
N 1.904 1.172 1.309
C 0.680 1.376 0.762
C -0.089 2.540 0.732
N -1.203 2.194 0.072
N -1.263 0.915 -0.347
C -0.097 0.404 0.079
H -1.742 -2.916 -1.771
H -1.960 -1.126 -1.338
H 0.419 -2.949 -0.683
H 2.223 -1.952 0.517
H 0.078 3.529 1.115
H -1.982 2.793 -0.138

Rotational constants (GHz): 1.698, 1.286, 0.732

### C=Cc1cnoc1OC, C6H7NO2

16
C6H7NO2
C -2.870 0.259 -0.960
C -1.777 -0.226 -0.362
C -0.471 0.402 -0.376
C -0.024 1.606 -0.984
N 1.241 1.859 -0.781
O 1.701 0.778 0.008
C 0.674 -0.046 0.220
O 0.868 -1.139 0.941
C 2.199 -1.343 1.431
H -2.851 1.187 -1.515
H -3.810 -0.266 -0.906
H -1.840 -1.159 0.184
H -0.591 2.309 -1.573
H 2.160 -2.276 1.980
H 2.901 -1.417 0.605
H 2.490 -0.528 2.088

Rotational constants (GHz): 2.821, 1.340, 0.914

### C=Cc1cnsc1, C5H5NS

12
C5H5NS
C -0.045 1.207 1.709
C -0.618 0.232 0.997
C -0.119 -0.292 -0.271
C 1.052 0.132 -0.964
N 1.329 -0.473 -2.100
S 0.171 -1.605 -2.399
C -0.724 -1.293 -0.993
H 0.863 1.697 1.385
H -0.478 1.537 2.641
H -1.527 -0.224 1.369
H 1.724 0.909 -0.626
H -1.627 -1.828 -0.748

Rotational constants (GHz): 7.012, 1.508, 1.241

### C=Cc1coc(O)c1C#Cc1cc(S(C)(=O)=O)ccc1C, C16H14O4S

35
C16H14O4S
C 2.139 -0.146 3.719
C 2.836 -1.282 3.618
C 2.753 -2.227 2.519
C 3.458 -3.382 2.435
O 3.166 -4.061 1.275
C 2.269 -3.316 0.629
O 1.860 -3.817 -0.532
C 1.951 -2.174 1.307
C 1.023 -1.226 0.826
C 0.212 -0.469 0.332
C -0.749 0.422 -0.231
C -1.132 0.269 -1.567
C -2.080 1.122 -2.112
S -2.550 0.916 -3.799
C -1.454 1.997 -4.667
O -3.879 1.429 -3.955
O -2.231 -0.427 -4.187
C -2.664 2.129 -1.353
C -2.275 2.279 -0.028
C -1.324 1.443 0.552
C -0.916 1.616 1.983
H 2.265 0.502 4.573
H 1.436 0.156 2.957
H 3.530 -1.550 4.405
H 4.176 -3.850 3.081
H 1.210 -3.210 -0.903
H -0.711 -0.522 -2.172
H -1.716 1.903 -5.719
H -1.613 3.015 -4.323
H -0.430 1.676 -4.498
H -3.422 2.763 -1.791
H -2.727 3.054 0.576
H 0.135 1.899 2.051
H -1.512 2.386 2.466
H -1.034 0.683 2.534

Rotational constants (GHz): 0.537, 0.126, 0.105

### C=Cc1coc(S(C)(=O)=O)c1C(C)(C)/C=N/O, C11H15NO4S

32
C11H15NO4S
C 3.967 1.010 0.716
C 2.670 1.277 0.541
C 1.796 0.444 -0.296
C 2.156 0.037 -1.545
O 1.207 -0.730 -2.111
C 0.202 -0.823 -1.198
S -1.148 -1.797 -1.753
C -2.031 -0.700 -2.812
O -0.617 -2.856 -2.551
O -1.969 -2.086 -0.615
C 0.479 -0.109 -0.062
C -0.377 -0.021 1.187
C 0.089 1.086 2.141
C -0.310 -1.356 1.943
C -1.816 0.302 0.845
N -2.073 1.227 0.012
O -3.465 1.414 -0.107
H 4.417 0.118 0.301
H 4.599 1.675 1.285
H 2.247 2.163 0.992
H 3.028 0.238 -2.140
H -1.374 -0.408 -3.627
H -2.359 0.154 -2.228
H -2.880 -1.267 -3.187
H 0.089 2.056 1.646
H 1.082 0.872 2.533
H -0.602 1.138 2.982
H -0.888 -1.285 2.866
H -0.706 -2.169 1.342
H 0.724 -1.575 2.206
H -2.616 -0.214 1.369
H -3.522 2.185 -0.675

Rotational constants (GHz): 0.558, 0.397, 0.293